Calculated enthalpies of homolysis (isolated molecules, 298.15 K, ±0.5 kcal/mol)

**c1ccc2c(c1)CC2**

bond: radicals formed; enthalpy of homolysis (kcal/mol)
C-H: [c]1cccc2c1CC2 + hydrogen atom, [H]; 112.4
C-H: [c]1ccc2c(c1)CC2 + hydrogen atom, [H]; 112.2
C-H: [CH]1Cc2ccccc21 + hydrogen atom, [H]; 92.8

**c1ccc2c(c1)CCN2**

C-H: [c]1cccc2c1NCC2 + hydrogen atom, [H]; 113.4
C-H: [c]1ccc2c(c1)CCN2 + hydrogen atom, [H]; 113.3
C-H: [c]1ccc2c(c1)NCC2 + hydrogen atom, [H]; 112.5
C-H: [c]1cccc2c1CCN2 + hydrogen atom, [H]; 112.5
C-H: [CH]1Cc2ccccc2N1 + hydrogen atom, [H]; 90.5
C-H: [CH]1CNc2ccccc21 + hydrogen atom, [H]; 84.9
N-H: c1ccc2c(c1)CC[N]2 + hydrogen atom, [H]; 83.9

**c1ccc2c(c1)CCO2**

C-H: [c]1cccc2c1OCC2 + hydrogen atom, [H]; 114.8
C-H: [c]1ccc2c(c1)CCO2 + hydrogen atom, [H]; 113.4
C-H: [c]1cccc2c1CCO2 + hydrogen atom, [H]; 112.7
C-H: [c]1ccc2c(c1)OCC2 + hydrogen atom, [H]; 112.7
C-H: [CH]1Cc2ccccc2O1 + hydrogen atom, [H]; 94.3
C-H: [CH]1COc2ccccc21 + hydrogen atom, [H]; 85.3